**Electron affinities of radicals, computed (isolated molecules, 298.15 K, ±0.02 eV)**

radical: anion, electron affinity (eV)
[S]c1cnccc1-c1ccccc1: [S-]c1cnccc1-c1ccccc1, 2.718
[O]c1cnccc1F: [O-]c1cnccc1F, 2.739
[O]c1cnccc1Cl: [O-]c1cnccc1Cl, 2.855
[S]c1ccncc1-c1ccccc1: [S-]c1ccncc1-c1ccccc1, 2.953
[S]c1ccncc1Cc1ccccc1: [S-]c1ccncc1Cc1ccccc1, 3.009
[S]c1ccncc1Br: [S-]c1ccncc1Br, 3.135